Effects of one substituent, calculated (isolated molecules, 298.15 K, from a machine-learned potential, ±0.5 kcal/mol)

Bond dissociation enthalpy:

| substituent | molecule | product | bond dissociation enthalpy (kcal/mol) |
| --- | --- | --- | --- |
| isopropyl | CC(C)CC(C)CC(F)(F)F | CC(C)CC(C)[CH]C(F)(F)F + [H] | 100.8 |
| methyl | CCC(C)CC(F)(F)F | CCC(C)[CH]C(F)(F)F + [H] | 100.9 |
| acetamido | CC(=O)NCC(C)CC(F)(F)F | CC(=O)NCC(C)[CH]C(F)(F)F + [H] | 101.4 |
| formyl | CC(CC=O)CC(F)(F)F | CC([CH]C(F)(F)F)CC=O + [H] | 101.5 |
| H | CC(C)CC(F)(F)F | CC(C)[CH]C(F)(F)F + [H] | 101.6 |
| phenyl | CC(Cc1ccccc1)CC(F)(F)F | CC([CH]C(F)(F)F)Cc1ccccc1 + [H] | 101.7 |
| trifluoromethyl | CC(CC(F)(F)F)CC(F)(F)F | CC([CH]C(F)(F)F)CC(F)(F)F + [H] | 102.0 |
| chloro | CC(CCl)CC(F)(F)F | CC([CH]C(F)(F)F)CCl + [H] | 102.4 |

| substituent | molecule | product | bond dissociation enthalpy (kcal/mol) |
| --- | --- | --- | --- |
| hydroxy | OC1C=CCC1 | OC1C=[C]CC1 + [H] | 113.3 |
| hydroxymethyl | OCC1C=CCC1 | OCC1C=[C]CC1 + [H] | 113.4 |
| dimethylphosphino | CP(C)C1C=CCC1 | CP(C)C1C=[C]CC1 + [H] | 113.6 |
| propynyl | CC#CC1C=CCC1 | CC#CC1C=[C]CC1 + [H] | 113.7 |
| phenoxy | C1=CC(Oc2ccccc2)CC1 | [C]1=CC(Oc2ccccc2)CC1 + [H] | 113.7 |
| fluoromethyl | FCC1C=CCC1 | FCC1C=[C]CC1 + [H] | 113.8 |
| ethynyl | C#CC1C=CCC1 | C#CC1C=[C]CC1 + [H] | 113.9 |
| 4-nitrophenyl | O=[N+]([O-])c1ccc(C2C=CCC2)cc1 | O=[N+]([O-])c1ccc(C2C=[C]CC2)cc1 + [H] | 114.0 |

Deprotonation enthalpy:

| substituent | molecule | product | deprotonation enthalpy (kcal/mol) |
| --- | --- | --- | --- |
| carboxy | O=C(O)COC(=O)NCF | O=C(O)COC(=O)[N-]CF | 335.3 |
| carbamoyl | NC(=O)COC(=O)NCF | NC(=O)COC(=O)[N-]CF | 342.2 |
| hydroxymethyl | O=C(NCF)OCCO | O=C([N-]CF)OCCO | 344.0 |
| acetamido | CC(=O)NCOC(=O)NCF | CC(=O)NCOC(=O)[N-]CF | 345.8 |
| fluoro | O=C(NCF)OCF | O=C([N-]CF)OCF | 346.4 |
| aminomethyl | NCCOC(=O)NCF | NCCOC(=O)[N-]CF | 351.4 |
| vinyl | C=CCOC(=O)NCF | C=CCOC(=O)[N-]CF | 351.9 |
| ethyl | CCCOC(=O)NCF | CCCOC(=O)[N-]CF | 352.6 |